Computed reaction energies (isolated molecules, 298.15 K, ±0.7 kcal/mol)

{"reaction": "C=CC(O)C(=O)O + O (water) -> CC(O)C(O)C(=O)O", "type": "addition of water to the C=C bond", "heat_of_reaction_kcal_per_mol": -15.0}
{"reaction": "C=CC(O)C(=O)O + CN (methylamine) -> C=CC(O)C(=O)NC + O (water)", "type": "condensation of the acid with methylamine", "heat_of_reaction_kcal_per_mol": -9.0}
{"reaction": "C[Si](C)(C)c1cc(=O)[nH]c(=O)[nH]1 + ClCl (chlorine) -> C[Si](C)(C)c1[nH]c(=O)[nH]c(=O)c1Cl + Cl (hydrogen chloride)", "type": "chlorination of the aromatic ring", "heat_of_reaction_kcal_per_mol": -25.8}
{"reaction": "C[Si](C)(C)c1cc(=O)[nH]c(=O)[nH]1 + ClCl (chlorine) -> C[Si](C)(CCl)c1cc(=O)[nH]c(=O)[nH]1 + Cl (hydrogen chloride)", "type": "chlorination of a saturated carbon", "heat_of_reaction_kcal_per_mol": -25.4}